Bond strengths, computed (gas phase, 298.15 K, some bonds left out, from a machine-learned potential, ±0.019 eV)

**O=C1CCC1CO**

bond: radicals formed; bond dissociation enthalpy (eV)
C-C: O=C1[CH]CC1 + [CH2]O; 3.533
C-O: [CH2]C1CCC1=O + [OH] (hydroxyl radical); 4.092
C-H: O=C1[CH]CC1CO + [H] (hydrogen atom); 4.109
C-H: O=C1C[CH]C1CO + [H] (hydrogen atom); 4.403
C-H: O=C1CC[C]1CO + [H] (hydrogen atom); 4.043
C-H: O=C1CCC1[CH]O + [H] (hydrogen atom); 4.104
O-H: [O]CC1CCC1=O + [H] (hydrogen atom); 4.613

**O=C1CCC1Cc1ccccc1**

C-C: O=C1[CH]CC1 + [CH2]c1ccccc1 (benzyl radical); 3.117
C-C: [CH2]C1CCC1=O + [c]1ccccc1 (phenyl radical); 4.441
C-H: O=C1[CH]CC1Cc1ccccc1 + [H] (hydrogen atom); 4.048
C-H: O=C1C[CH]C1Cc1ccccc1 + [H] (hydrogen atom); 4.376
C-H: O=C1CC[C]1Cc1ccccc1 + [H] (hydrogen atom); 3.889
C-H: O=C1CCC1[CH]c1ccccc1 + [H] (hydrogen atom); 3.814
C-H: O=C1CCC1Cc1[c]cccc1 + [H] (hydrogen atom); 4.868
C-H: O=C1CCC1Cc1c[c]ccc1 + [H] (hydrogen atom); 4.879
C-H: O=C1CCC1Cc1cc[c]cc1 + [H] (hydrogen atom); 4.896

**O=C1CCC1Cl**

C-Cl: O=C1[CH]CC1 + [Cl] (chlorine atom); 3.298
C-H: O=C1[CH]CC1Cl + [H] (hydrogen atom); 4.068
C-H: O=C1C[CH]C1Cl + [H] (hydrogen atom); 4.375
C-H: O=C1CC[C]1Cl + [H] (hydrogen atom); 3.795

**O=C1CCC1F**

C-F: O=C1[CH]CC1 + [F] (fluorine atom); 4.491
C-H: O=C1[CH]CC1F + [H] (hydrogen atom); 4.069
C-H: O=C1C[CH]C1F + [H] (hydrogen atom); 4.412
C-H: O=C1CC[C]1F + [H] (hydrogen atom); 3.842

**O=C1CCC1O**

C-O: O=C1[CH]CC1 + [OH] (hydroxyl radical); 3.816
C-H: O=C1[CH]CC1O + [H] (hydrogen atom); 4.080
C-H: O=C1C[CH]C1O + [H] (hydrogen atom); 4.446
C-H: O=C1CC[C]1O + [H] (hydrogen atom); 3.508

**O=C1CCC1OC(F)(F)F**

C-O: O=C1[CH]CC1 + [O]C(F)(F)F; 3.884
C-F: O=C1CCC1O[C](F)F + [F] (fluorine atom); 5.554
C-H: O=C1[CH]CC1OC(F)(F)F + [H] (hydrogen atom); 4.068
C-H: O=C1C[CH]C1OC(F)(F)F + [H] (hydrogen atom); 4.429
C-H: O=C1CC[C]1OC(F)(F)F + [H] (hydrogen atom); 3.820

**O=C1CCC1Oc1ccccc1**

C-O: O=C1[CH]CC1 + [O]c1ccccc1 (phenoxy radical); 2.574
C-H: O=C1[CH]CC1Oc1ccccc1 + [H] (hydrogen atom); 4.058
C-H: O=C1C[CH]C1Oc1ccccc1 + [H] (hydrogen atom); 4.421
C-H: O=C1CC[C]1Oc1ccccc1 + [H] (hydrogen atom); 3.627
C-H: O=C1CCC1Oc1[c]cccc1 + [H] (hydrogen atom); 4.901
C-H: O=C1CCC1Oc1c[c]ccc1 + [H] (hydrogen atom); 4.884
C-H: O=C1CCC1Oc1cc[c]cc1 + [H] (hydrogen atom); 4.927

**O=C1CCC1[SiH3]**

C-Si: O=C1[CH]CC1 + [SiH3]; 3.490
C-H: O=C1[CH]CC1[SiH3] + [H] (hydrogen atom); 4.087
C-H: O=C1C[CH]C1[SiH3] + [H] (hydrogen atom); 4.339
C-H: O=C1CC[C]1[SiH3] + [H] (hydrogen atom); 3.999
Si-H: O=C1CCC1[SiH2] + [H] (hydrogen atom); 3.980